# Calculated tautomers (gas phase, 298.15 K, ±0.016 to 0.03 eV)

| tautomer A | tautomer B | ΔH (A to B) (eV) | ΔG (A to B) (eV) |
| --- | --- | --- | --- |
| CC(=O)OCNC(=O)c1cccc(OC(C)=O)c1 | C=C(O)OCNC(=O)c1cccc(OC(C)=O)c1 | 1.111 | 1.161 |
| CC(=O)OCNC(=O)c1cccc(OC(C)=O)c1 | C=C(O)OCNC(=O)c1cccc(OC(=C)O)c1 | 2.308 | 2.357 |
| CC(=O)OCNC(=O)c1cccc(OC(C)=O)c1 | CC(=O)OCN=C(O)c1cccc(OC(C)=O)c1 | 0.645 | 0.633 |
| CC(=O)OCNC(=O)c1cccc(OC(C)=O)c1 | C=C(O)Oc1cccc(C(=O)NCOC(C)=O)c1 | 1.116 | 1.141 |
| CCNC(=O)NC=O | CCN=C(O)N=CO | 0.940 | 0.962 |
| CCNC(=O)NC=O | CCN=C(O)NC=O | 0.712 | 0.725 |
| CCNC(=O)NC=O | CCNC(=O)N=CO | 0.353 | 0.364 |
| CCNC(=O)NC=O | CCNC(O)=NC=O | 0.464 | 0.481 |
| CC(=O)Nc1ccc2cc(C(F)(F)F)oc2c1 | CC(O)=Nc1ccc2cc(C(F)(F)F)oc2c1 | 0.430 | 0.451 |
| CC(=O)Nc1ccc2cc(C(F)(F)F)oc2c1 | C=C(O)Nc1ccc2cc(C(F)(F)F)oc2c1 | 1.048 | 1.072 |
| CC(C)c1c[nH]c([N+](=O)[O-])n1 | CC(C)c1cnc([N+](=O)[O-])[nH]1 | 0.028 | 0.025 |
| CC(C)Nc1ncc(NC(=O)NC2CCCC2)[nH]1 | CC(C)Nc1ncc(N=C(O)NC2CCCC2)[nH]1 | 0.488 | 0.512 |
| CC(C)Nc1ncc(NC(=O)NC2CCCC2)[nH]1 | CC(C)N=c1[nH]cc(NC(=O)NC2CCCC2)[nH]1 | 0.480 | 0.487 |
| CC(C)Nc1ncc(NC(=O)NC2CCCC2)[nH]1 | CC(C)Nc1nc(NC(O)=NC2CCCC2)c[nH]1 | 0.574 | 0.604 |
| CC(C)Nc1ncc(NC(=O)NC2CCCC2)[nH]1 | CC(C)Nc1nc(NC(=O)NC2CCCC2)c[nH]1 | -0.166 | -0.158 |